Proton affinities of CCc1cccc(C(=O)CC2CC2)c1 (computed, isolated molecules, 298.15 K, from a machine-learned potential, ±2 kJ/mol):

| ion formed | atom | proton affinity (kJ/mol) |
| --- | --- | --- |
| CCc1cccc(C(=[OH+])CC2CC2)c1 | O | 899 |